Relaxed molecules, computed positions (Å). Atoms in no particular order

23
C9H13N
H -0.184 0.640 -0.363
H 0.269 5.964 -1.654
H -0.963 -3.285 2.141
C 1.277 -0.215 1.042
H 0.727 -2.882 -1.217
H 0.541 -3.982 0.149
C 0.038 -3.216 -0.443
C -1.410 -2.530 1.492
C -0.396 -2.054 0.451
N 1.259 2.004 0.220
H -1.273 5.132 -1.868
C 0.799 -1.467 1.137
H -0.874 -1.300 -0.174
H 2.158 0.069 1.602
H 1.331 -2.155 1.786
C 0.304 3.906 -1.187
H 0.027 4.888 -3.029
H -0.827 -3.674 -0.921
H -2.276 -2.976 1.005
H -1.750 -1.705 2.117
C -0.194 5.032 -1.972
C 0.707 0.840 0.231
C 0.711 2.968 -0.542

Bonds of each atom but hydrogen, with their lengths:
C4: C12 1.344, H14 1.082, C22 1.448
C7: H5 1.089, H6 1.091, C9 1.529, H18 1.089
C8: H3 1.091, C9 1.529, H19 1.089, H20 1.089
C9: C7 1.529, C8 1.529, C12 1.498, H13 1.090
N10: C22 1.288, C23 1.345
C12: C4 1.344, C9 1.498, H15 1.085
C16: C21 1.460, C23 1.209
C21: H2 1.088, H11 1.089, C16 1.460, H17 1.089
C22: H1 1.089, C4 1.448, N10 1.288
C23: N10 1.345, C16 1.209

Double bonds: C4=C12, N10=C22
Triple bond: C16#C23

SMILES: CC#C/N=C/C=C\C(C)C

Atoms in the order of the SMILES: C21, C16, C23, N10, C22, C4, C12, C9, C7, C8

21
C8H9NO3
H -0.659 0.851 1.546
H 1.700 0.201 0.798
C -2.750 2.204 1.999
H 1.064 -1.273 1.502
H -3.392 2.485 0.036
H 3.432 -1.015 -3.192
C -3.188 1.657 0.716
O -0.399 -1.056 -1.142
H -4.136 1.138 0.866
C 2.599 -0.803 -1.539
C 1.253 -0.764 0.553
N -2.380 2.617 3.012
H -2.475 0.274 -0.846
O 2.479 0.386 -1.682
O 3.176 -1.593 -2.463
C -0.996 0.422 0.609
H 3.079 -1.862 0.215
H 1.696 -2.499 -0.657
C -2.188 0.724 0.098
C -0.085 -0.513 -0.103
C 2.174 -1.581 -0.325

Bonds of each atom but hydrogen, with their lengths:
C3: C7 1.462, N12 1.155
C7: C3 1.462, H5 1.091, H9 1.091, C19 1.501
O8: C20 1.214
C10: O14 1.204, O15 1.346, C21 1.503
C11: H2 1.091, H4 1.093, C20 1.511, C21 1.512
N12: C3 1.155
O14: C10 1.204
O15: H6 0.965, C10 1.346
C16: H1 1.084, C19 1.332, C20 1.487
C19: C7 1.501, H13 1.084, C16 1.332
C20: O8 1.214, C11 1.511, C16 1.487
C21: C10 1.503, C11 1.512, H17 1.091, H18 1.087

Double bonds: O8=C20, C10=O14, C16=C19
Triple bond: C3#N12

SMILES: N#CC/C=C/C(=O)CCC(=O)O

Atoms in the order of the SMILES: N12, C3, C7, C19, C16, C20, O8, C11, C21, C10, O14, O15

14
C6H6OS
C 1.279 -0.058 -1.925
H 1.256 -1.739 -0.613
H -0.196 -1.544 -1.607
H -2.586 1.593 0.806
H 0.981 -0.569 1.939
S 2.826 -0.188 -2.364
C -0.126 -0.292 0.094
H 0.676 0.771 -2.291
H -0.992 1.049 2.956
O -1.251 0.405 -0.237
C 0.150 -0.136 1.413
C -0.879 0.711 1.942
C -1.692 1.006 0.902
C 0.555 -1.011 -1.015

Bonds of each atom but hydrogen, with their lengths:
C1: S6 1.613, H8 1.088, C14 1.503
S6: C1 1.613
C7: O10 1.364, C11 1.357, C14 1.487
O10: C7 1.364, C13 1.361
C11: H5 1.075, C7 1.357, C12 1.434
C12: H9 1.075, C11 1.434, C13 1.353
C13: H4 1.074, O10 1.361, C12 1.353
C14: C1 1.503, H2 1.088, H3 1.095, C7 1.487

Double bond: C1=S6
Aromatic bonds: C7:O10, C7:C11, O10:C13, C11:C12, C12:C13

SMILES: S=CCc1ccco1

Atoms in the order of the SMILES: S6, C1, C14, C7, C11, C12, C13, O10

17
C4H5BF3NO3
C 1.671 0.447 0.541
H -1.169 -1.453 0.675
F 2.975 0.201 0.420
N -0.521 -0.941 -1.312
O 1.622 -1.631 -2.018
H 1.191 -1.578 0.916
H -1.236 1.424 -1.354
O -1.648 1.663 -0.521
C -0.688 -0.637 0.132
C 0.861 -0.785 0.252
F 1.454 0.896 1.782
C 0.824 -1.210 -1.235
B -1.414 0.740 0.445
F 1.368 1.448 -0.298
H -1.184 -1.333 -1.962
H -2.259 1.804 1.824
O -1.848 0.944 1.711

Bonds of each atom but hydrogen, with their lengths:
C1: F3 1.333, C10 1.502, F11 1.337, F14 1.341
F3: C1 1.333
N4: C9 1.485, C12 1.374, H15 1.008
O5: C12 1.195
O8: H7 0.960, B13 1.356
C9: H2 1.092, N4 1.485, C10 1.561, B13 1.588
C10: C1 1.502, H6 1.086, C9 1.561, C12 1.547
F11: C1 1.337
C12: N4 1.374, O5 1.195, C10 1.547
B13: O8 1.356, C9 1.588, O17 1.354
F14: C1 1.341
O17: B13 1.354, H16 0.960

Double bond: O5=C12

SMILES: O=C1N[C@H](B(O)O)[C@@H]1C(F)(F)F

Atoms in the order of the SMILES: O5, C12, N4, C9, B13, O17, O8, C10, C1, F11, F14, F3

27
C11H15N
H -1.525 4.533 1.481
H 0.633 3.507 0.718
H -0.742 2.654 0.035
H -0.121 -4.850 -2.163
C 1.434 -1.873 -1.699
C -1.160 3.605 1.917
N -0.645 0.440 1.511
H -0.232 0.903 -1.065
H -0.653 3.849 2.852
C -0.846 -1.765 -0.954
H 1.410 -0.242 1.254
C -0.221 2.873 0.966
H 2.074 -3.757 -2.503
H 0.806 1.725 2.511
H -1.990 -3.564 -1.169
C 0.646 0.384 0.805
H 2.395 -1.397 -1.852
C 0.389 -1.139 -1.140
H -0.598 -0.099 2.368
C 0.022 -3.818 -1.877
H -1.657 -1.204 -0.511
C 0.273 1.592 1.574
C 1.253 -3.203 -2.067
H -2.018 2.976 2.154
H 1.514 0.678 -1.124
C 0.587 0.286 -0.699
C -1.028 -3.093 -1.319

Bonds of each atom but hydrogen, with their lengths:
C5: H17 1.083, C18 1.394, C23 1.392
C6: H1 1.088, H9 1.091, C12 1.524, H24 1.090
N7: C16 1.472, H19 1.013, C22 1.474
C10: C18 1.397, H21 1.081, C27 1.389
C12: H2 1.092, H3 1.089, C6 1.524, C22 1.502
C16: N7 1.472, H11 1.085, C22 1.480, C26 1.508
C18: C5 1.394, C10 1.397, C26 1.505
C20: H4 1.080, C23 1.389, C27 1.393
C22: N7 1.474, C12 1.502, H14 1.086, C16 1.480
C23: C5 1.392, H13 1.082, C20 1.389
C26: H8 1.089, C16 1.508, C18 1.505, H25 1.093
C27: C10 1.389, H15 1.082, C20 1.393

Aromatic bonds: C5:C18, C5:C23, C10:C18, C10:C27, C20:C23, C20:C27

SMILES: CC[C@H]1N[C@H]1Cc1ccccc1

Atoms in the order of the SMILES: C6, C12, C22, N7, C16, C26, C18, C5, C23, C20, C27, C10

33
C14H15NO3
C -1.469 1.609 0.450
C -0.676 1.642 2.743
N -1.712 3.127 4.405
C -1.628 2.605 3.039
H -2.186 1.563 -1.591
C 1.640 -1.083 -3.993
H 0.228 -3.432 0.074
H -0.015 1.293 3.519
O -0.924 2.688 5.231
C 1.034 -1.431 -1.602
C -1.451 1.131 -0.926
H 3.190 -3.986 -0.688
O -2.565 3.972 4.640
H -0.752 -0.028 -2.542
H 0.137 0.395 1.212
H 2.566 -0.073 -2.396
H 1.648 -3.373 1.212
C -2.417 2.585 0.794
C 1.817 -0.793 -2.705
H 2.692 -1.586 -0.194
C 1.904 -2.178 -0.641
H 1.764 -4.049 -1.816
C -0.598 1.146 1.450
H -3.095 2.950 0.035
C 1.286 -3.252 0.203
H -3.234 3.838 2.350
H 0.891 -1.798 -4.305
C -0.643 0.221 -1.493
C 2.205 -3.619 -0.928
O 0.339 -0.429 -0.830
H 2.239 -0.622 -4.763
H 0.291 -2.118 -2.026
C -2.506 3.088 2.081

Bonds of each atom but hydrogen, with their lengths:
C1: C11 1.457, C18 1.403, C23 1.405
C2: C4 1.386, H8 1.077, C23 1.387
N3: C4 1.465, O9 1.223, O13 1.223
C4: C2 1.386, N3 1.465, C33 1.386
C6: C19 1.332, H27 1.081, H31 1.079
O9: N3 1.223
C10: C19 1.496, C21 1.496, O30 1.443, H32 1.097
C11: C1 1.457, H5 1.081, C28 1.343
O13: N3 1.223
C18: C1 1.403, H24 1.081, C33 1.385
C19: C6 1.332, C10 1.496, H16 1.084
C21: C10 1.496, H20 1.082, C25 1.499, C29 1.500
C23: C1 1.405, C2 1.387, H15 1.077
C25: H7 1.081, H17 1.079, C21 1.499, C29 1.503
C28: C11 1.343, H14 1.084, O30 1.351
C29: H12 1.078, C21 1.500, H22 1.081, C25 1.503
O30: C10 1.443, C28 1.351
C33: C4 1.386, C18 1.385, H26 1.079

Double bonds: N3=O13, C6=C19, C11=C28
Aromatic bonds: C1:C18, C1:C23, C2:C4, C2:C23, C4:C33, C18:C33

SMILES: C=C[C@H](O/C=C\c1ccc([N+](=O)[O-])cc1)C1CC1

Atoms in the order of the SMILES: C6, C19, C10, O30, C28, C11, C1, C23, C2, C4, N3, O13, O9, C33, C18, C21, C29, C25